# Conformers (calculated, gas phase, atoms numbered as in the SMILES, hydrogens last, ±0.4 kJ/mol)

## C[C@@H](CCC#N)N=[N+]=[N-]

conformer: shape | ΔE (kJ/mol)
- 1: C1-C2-C3-C4 -179°; C2-C3-C4-C5 61°; C1-C2-N7-N8 66° | 0.00
- 2: C1-C2-C3-C4 -179°; C2-C3-C4-C5 178°; C1-C2-N7-N8 64° | 3.20
- 3: C1-C2-C3-C4 -177°; C2-C3-C4-C5 179°; C1-C2-N7-N8 -55° | 5.72
- 4: C1-C2-C3-C4 -58°; C2-C3-C4-C5 -55°; C1-C2-N7-N8 65° | 6.56
- 5: C1-C2-C3-C4 -59°; C2-C3-C4-C5 -55°; C1-C2-N7-N8 -59° | 8.10

## C[C@@H](CCC#N)OP(=O)(O)O

- 1: C1-C2-C3-C4 -178°; C2-C3-C4-C5 -75°; C1-C2-O7-P8 128°; C2-O7-P8-O9 26°; O7-P8-O10-H20 -67°; hydrogen bond O11-H···N6 1.98 Å | 0.00
- 2: C1-C2-C3-C4 -177°; C2-C3-C4-C5 -72°; C1-C2-O7-P8 -52°; C2-O7-P8-O9 -27°; O7-P8-O10-H20 67°; hydrogen bond O10-H···N6 1.98 Å | 4.12
- 3: C1-C2-C3-C4 -165°; C2-C3-C4-C5 -59°; C1-C2-O7-P8 90°; C2-O7-P8-O9 -38°; O7-P8-O10-H20 98°; hydrogen bond O11-H···N6 2.02 Å | 9.84
- 4: C1-C2-C3-C4 -177°; C2-C3-C4-C5 64°; C1-C2-O7-P8 103°; C2-O7-P8-O9 -51°; O7-P8-O10-H20 106° | 10.81
- 5: C1-C2-C3-C4 71°; C2-C3-C4-C5 78°; C1-C2-O7-P8 -28°; C2-O7-P8-O9 -29°; O7-P8-O10-H20 -156°; hydrogen bond O11-H···N6 2.06 Å | 12.80